# Calculated conformers (isolated molecules, atoms numbered as in the SMILES, hydrogens last, ±0.1 kcal/mol)

## C=C([C@@H]1C[C@@H](N(C)C)[C@@H](Br)C[C@H]1N)P(C)C

conformer: shape, energy above the lowest (kcal/mol)
- 1: C1-C2-C3-C4 -9°; C4-C5-N6-C7 -178°; C11-C12-N13-H33 56°; C1-C2-P14-C15 -23°; C2 on C3 axial; N6 on C5 equatorial; Br10 on C9 axial; N13 on C12 axial, 0.00
- 2: C1-C2-C3-C4 73°; C4-C5-N6-C7 -59°; C11-C12-N13-H33 -57°; C1-C2-P14-C15 113°, 1.34
- 3: C1-C2-C3-C4 65°; C4-C5-N6-C7 68°; C11-C12-N13-H33 67°; C1-C2-P14-C15 -17°, 2.01
- 4: C1-C2-C3-C4 -98°; C4-C5-N6-C7 65°; C11-C12-N13-H33 72°; C1-C2-P14-C15 119°, 2.87
- 5: C1-C2-C3-C4 123°; C4-C5-N6-C7 -65°; C11-C12-N13-H33 -37°; C1-C2-P14-C15 44°; C2 on C3 axial; N6 on C5 equatorial; Br10 on C9 axial; N13 on C12 axial, 3.16

## C=C([C@@H]1C[C@H](N(C)C)[C@@H](Br)C[C@@H]1N)P(C)C

- 1: C1-C2-C3-C4 15°; C4-C5-N6-C7 72°; C11-C12-N13-H33 -179°; C1-C2-P14-C15 -18°; C2 on C3 equatorial; N6 on C5 equatorial; Br10 on C9 equatorial; N13 on C12 axial, 0.00
- 2: C1-C2-C3-C4 6°; C4-C5-N6-C7 70°; C11-C12-N13-H33 -180°; C1-C2-P14-C15 -126°; C2 on C3 equatorial; N6 on C5 equatorial; Br10 on C9 equatorial; N13 on C12 axial, 0.01
- 3: C1-C2-C3-C4 32°; C4-C5-N6-C7 -83°; C11-C12-N13-H33 -65°; C1-C2-P14-C15 -8°; C2 on C3 equatorial; N6 on C5 equatorial; Br10 on C9 equatorial; N13 on C12 axial, 2.09
- 4: C1-C2-C3-C4 -110°; C4-C5-N6-C7 71°; C11-C12-N13-H33 171°; C1-C2-P14-C15 116°; C2 on C3 equatorial; N6 on C5 equatorial; Br10 on C9 equatorial; N13 on C12 axial, 4.33

## C=C([C@@H]1C[C@@H]1B(O)O)C(C)(C)C

- 1: C1-C2-C3-C4 -17°; C4-C5-B6-O7 -46°; C5-B6-O7-H19 -8°; C5-B6-O8-H20 -179°; C1-C2-C9-C10 131°, 0.00
- 2: C1-C2-C3-C4 -18°; C4-C5-B6-O7 133°; C5-B6-O7-H19 0°; C5-B6-O8-H20 -7°; C1-C2-C9-C10 131°, 2.26
- 3: C1-C2-C3-C4 109°; C4-C5-B6-O7 171°; C5-B6-O7-H19 2°; C5-B6-O8-H20 -179°; C1-C2-C9-C10 4°, 4.06
- 4: C1-C2-C3-C4 111°; C4-C5-B6-O7 -7°; C5-B6-O7-H19 -177°; C5-B6-O8-H20 -177°; C1-C2-C9-C10 -117°, 6.74

## C=C([C@@H]1CC[C@@](Br)(C(=O)C[C@H]2C[C@H](S)S2)S1)C(F)(F)F

- 1: C1-C2-C3-C4 90°; C5-C6-C8-O9 -13°; C6-C8-C10-C11 -123°; C8-C10-C11-C12 -64°; C12-C13-S14-H34 -56°, 0.00
- 2: C1-C2-C3-C4 90°; C5-C6-C8-O9 -15°; C6-C8-C10-C11 -114°; C8-C10-C11-C12 -66°; C12-C13-S14-H34 74°, 0.69
- 3: C1-C2-C3-C4 84°; C5-C6-C8-O9 -12°; C6-C8-C10-C11 165°; C8-C10-C11-C12 71°; C12-C13-S14-H34 76°, 1.54
- 4: C1-C2-C3-C4 92°; C5-C6-C8-O9 -6°; C6-C8-C10-C11 150°; C8-C10-C11-C12 -176°; C12-C13-S14-H34 -166°, 1.94
- 5: C1-C2-C3-C4 19°; C5-C6-C8-O9 1°; C6-C8-C10-C11 -146°; C8-C10-C11-C12 71°; C12-C13-S14-H34 97°, 2.42

## C=C([C@@H]1CC[C@](Br)(C(=O)C[C@@H]2C[C@@H](S)S2)S1)C(F)(F)F

- 1: C1-C2-C3-C4 80°; C5-C6-C8-O9 1°; C6-C8-C10-C11 142°; C8-C10-C11-C12 57°; C12-C13-S14-H34 56°, 0.00
- 2: C1-C2-C3-C4 82°; C5-C6-C8-O9 0°; C6-C8-C10-C11 143°; C8-C10-C11-C12 56°; C12-C13-S14-H34 56°, 0.01
- 3: C1-C2-C3-C4 90°; C5-C6-C8-O9 7°; C6-C8-C10-C11 -163°; C8-C10-C11-C12 168°; C12-C13-S14-H34 57°, 0.59
- 4: C1-C2-C3-C4 17°; C5-C6-C8-O9 11°; C6-C8-C10-C11 119°; C8-C10-C11-C12 65°; C12-C13-S14-H34 -74°, 1.95
- 5: C1-C2-C3-C4 90°; C5-C6-C8-O9 9°; C6-C8-C10-C11 -157°; C8-C10-C11-C12 -72°; C12-C13-S14-H34 -76°, 2.60

## C=C([C@@H]1CC[C@@H](C)CO1)[N+](=O)[O-]

- 1: C1-C2-C3-C4 108°; C1-C2-N10-O11 171°; C2 on C3 equatorial; C7 on C6 equatorial, 0.00
- 2: C1-C2-C3-C4 7°; C1-C2-N10-O11 -157°; C2 on C3 equatorial; C7 on C6 equatorial, 1.75
- 3: C1-C2-C3-C4 -105°; C1-C2-N10-O11 -27°; C2 on C3 equatorial; C7 on C6 equatorial, 3.49
- 4: C1-C2-C3-C4 107°; C1-C2-N10-O11 -3°, 5.45
- 5: C1-C2-C3-C4 114°; C1-C2-N10-O11 -14°, 7.01